Calculated bond dissociation enthalpy by substituent (gas phase, 298.15 K, from a machine-learned potential, ±2 kJ/mol)

substituent: molecule; product; bond dissociation enthalpy (kJ/mol)
- amino: NCc1cccc(CN)c1; NCc1[c]ccc(CN)c1 + [H]; 471.4
- hydroxymethyl: NCc1cccc(CCO)c1; NCc1[c]ccc(CCO)c1 + [H]; 471.4
- 2-hydroxyethyl: NCc1cccc(CCCO)c1; NCc1[c]ccc(CCCO)c1 + [H]; 471.4
- aminomethyl: NCCc1cccc(CN)c1; NCCc1cc[c]c(CN)c1 + [H]; 471.5
- methoxymethyl: COCCc1cccc(CN)c1; COCCc1cc[c]c(CN)c1 + [H]; 471.5
- methyl: CCc1cccc(CN)c1; CCc1cc[c]c(CN)c1 + [H]; 471.6
- phenyl: NCc1cccc(Cc2ccccc2)c1; NCc1[c]ccc(Cc2ccccc2)c1 + [H]; 471.6
- H: Cc1cccc(CN)c1; Cc1cc[c]c(CN)c1 + [H]; 471.6
- carbamoyl: NCc1cccc(CC(N)=O)c1; NCc1[c]ccc(CC(N)=O)c1 + [H]; 473.0